## Enthalpies of isomers of C14H13NS (calculated, gas phase, 298.15 K, from a machine-learned potential, ±3 kJ/mol)

isomer: relative enthalpy (kJ/mol)
- Cc1ccc(CC(=S)c2ccncc2)cc1: 0.0
- C(=C\[C@H]1C[C@H]1c1cccs1)/c1ccncc1: 103.3